## Computed bond strengths (isolated molecules, 298.15 K, some bonds left out, machine-learned potential, ±0.6 kcal/mol)

### O=[N+]([O-])c1ccc(CC(=S)CCl)cc1

bond: radicals formed | bond dissociation enthalpy (kcal/mol)
C-Cl: [CH2]C(=S)Cc1ccc([N+](=O)[O-])cc1 + [Cl] | 65.2
C-C: [CH2]c1ccc([N+](=O)[O-])cc1 + S=[C]CCl | 73.3
C-H: O=[N+]([O-])c1ccc(CC(=S)[CH]Cl)cc1 + [H] | 79.1
C-H: O=[N+]([O-])c1ccc([CH]C(=S)CCl)cc1 + [H] | 79.5
C-C: O=[N+]([O-])c1ccc(C[C]=S)cc1 + [CH2]Cl | 82.9
C-C: O=[N+]([O-])c1cc[c]cc1 + [CH2]C(=S)CCl | 84.9
C-H: O=[N+]([O-])c1c[c]c(CC(=S)CCl)cc1 + [H] | 113.9
C-H: O=[N+]([O-])c1[c]cc(CC(=S)CCl)cc1 + [H] | 115.6

### C#CC1CC(=O)N(C(=O)O)C1

C-H: C#C[C]1CC(=O)N(C(=O)O)C1 + [H] | 86.5
C-H: C#CC1[CH]C(=O)N(C(=O)O)C1 + [H] | 96.2
C-H: C#CC1[CH]N(C(=O)O)C(=O)C1 + [H] | 97.1
C-N: C#CC1C[N]C(=O)C1 + O=[C]O | 106.3
C-O: C#CC1CC(=O)N([C]=O)C1 + [OH] | 113.8
O-H: C#CC1CC(=O)N(C([O])=O)C1 + [H] | 115.3
C-C: [C]#C + O=C(O)N1C[CH]CC1=O | 121.6
C-H: [C]#CC1CC(=O)N(C(=O)O)C1 + [H] | 134.0